# Reaction enthalpies from bond strengths, computed (gas phase, 298.15 K, bond dissociation enthalpies in kJ/mol, ±2 kJ/mol)

COC(=O)c1cc(C(C)(C)C)no1 + C → CC + COC(=O)c1cc(C(C)C)no1: ΔH 20.2 kJ/mol
  broken: C-C in COC(=O)c1cc(C(C)(C)C)no1 326.4, C-H in C 438.0
  formed: C-C in CC 376.5, C-H in COC(=O)c1cc(C(C)C)no1 367.7

COC(=O)c1cc(C(C)C)on1 + C → COC(=O)c1cc(C(C)(C)C)on1 + [H][H]: ΔH 42.6 kJ/mol
  broken: C-H in COC(=O)c1cc(C(C)C)on1 354.9, C-H in C 438.0
  formed: C-C in COC(=O)c1cc(C(C)(C)C)on1 314.9, H-H in [H][H] 435.4

COC(=O)c1cc(C2CC2)no1 + OO → COO + O=C(O)c1cc(C2CC2)no1: ΔH -10.4 kJ/mol
  broken: O-C in COC(=O)c1cc(C2CC2)no1 423.2, O-O in OO 209.5
  formed: O-O in COO 184.3, C-O in O=C(O)c1cc(C2CC2)no1 458.8

COC(=O)c1cc(C=O)no1 + Cl → O=Cc1cc(C(=O)OCCl)on1 + [H][H]: ΔH 72.0 kJ/mol
  broken: C-H in COC(=O)c1cc(C=O)no1 417.9, Cl-H in Cl 431.1
  formed: C-Cl in O=Cc1cc(C(=O)OCCl)on1 341.6, H-H in [H][H] 435.4

COC(=O)c1cc(CN)on1 + O → NCc1cc(O)no1 + COC=O: ΔH 41.9 kJ/mol
  broken: C-C in COC(=O)c1cc(CN)on1 451.4, O-H in O 496.4
  formed: C-O in NCc1cc(O)no1 490.0, C-H in COC=O 415.9

COC(=O)c1cc(CO)on1 + N → Nc1cc(CO)on1 + COC=O: ΔH 22.9 kJ/mol
  broken: C-C in COC(=O)c1cc(CO)on1 451.0, N-H in N 448.6
  formed: C-N in Nc1cc(CO)on1 460.8, C-H in COC=O 415.9